Reaction energies (computed, isolated molecules, 298.15 K, ±0.019 to 0.04 eV)

reaction: ΔH (eV)
- CS(=O)COc1cccc(S(C)(=O)=O)c1 + water (O) = CSCOc1cccc(S(C)(=O)=O)c1 + hydrogen peroxide (OO): 2.147
- CSCOc1ccc([N+](=O)[O-])c(S(C)(=O)=O)c1 + water (O) = CSCOc1cccc(S(C)(=O)=O)c1 + nitric acid (O[N+](=O)[O-]): 1.005
- CSCOc1cc(S(C)(=O)=O)ccc1Cl + hydrogen chloride (Cl) = CSCOc1cccc(S(C)(=O)=O)c1 + chlorine (ClCl): 1.191
- CS(=O)(=O)c1cccc(OCSCCl)c1 + hydrogen chloride (Cl) = CSCOc1cccc(S(C)(=O)=O)c1 + chlorine (ClCl): 1.113
- CSCOc1cc(Cl)cc(S(C)(=O)=O)c1 + hydrogen chloride (Cl) = CSCOc1cccc(S(C)(=O)=O)c1 + chlorine (ClCl): 1.228
- CSCOc1cc([N+](=O)[O-])cc(S(C)(=O)=O)c1 + water (O) = CSCOc1cccc(S(C)(=O)=O)c1 + nitric acid (O[N+](=O)[O-]): 1.221
- CSCOc1cccc(S(=O)(=O)CCl)c1 + hydrogen chloride (Cl) = CSCOc1cccc(S(C)(=O)=O)c1 + chlorine (ClCl): 0.969
- CN(C)CO + dimethyl sulfoxide (CS(C)=O) = CN(C)COO + dimethyl sulfide (CSC): 1.921
- CN(C)CO + water (O) = CN(C)COO + hydrogen ([H][H]): 3.244
- CN(CCl)COO + hydrogen chloride (Cl) = CN(C)COO + chlorine (ClCl): 1.441
- N,N-dimethylformamide (CN(C)C=O) + water (O) = CN(C)COO: 3.217
- CN(C)C(Cl)OO + hydrogen chloride (Cl) = CN(C)COO + chlorine (ClCl): 1.483
- O=CC1C=CNCC1Cl = O=CC1C=CNC=C1 + hydrogen chloride (Cl): 0.396
- O=CC1C=CNCC1Br = O=CC1C=CNC=C1 + hydrogen bromide (Br): 0.483
- O=CC1C=CNC(O)C1 = O=CC1C=CNC=C1 + water (O): 0.481
- ON=CC1C=CNC=C1 + water (O) = O=CC1C=CNC=C1 + hydroxylamine (NO): 0.549
- O=CC1C=CNCC1O = O=CC1C=CNC=C1 + water (O): 0.274
- O=CC1C=CNCC1 = O=CC1C=CNC=C1 + hydrogen ([H][H]): 1.029
- O=CC1C=CNC(Br)C1 = O=CC1C=CNC=C1 + hydrogen bromide (Br): 0.635
- N#CC(O)C1C=CNC=C1 = O=CC1C=CNC=C1 + hydrogen cyanide (C#N): 0.686
- CCC(O)([SiH3])C#N + dimethyl ether (COC) = COCCC(O)([SiH3])C#N + methane (C): -0.394
- COCC(Cl)C(O)([SiH3])C#N + hydrogen chloride (Cl) = COCCC(O)([SiH3])C#N + chlorine (ClCl): 1.200
- COCCC(O)([SiH3])C(N)=O = COCCC(O)([SiH3])C#N + water (O): 0.982
- N#CC(O)([SiH3])CCOCCl + hydrogen chloride (Cl) = COCCC(O)([SiH3])C#N + chlorine (ClCl): 1.344
- hydrogen cyanide (C#N) + COCCC(C)(O)[SiH3] = COCCC(O)([SiH3])C#N + methane (C): -0.369
- COCC=C([SiH3])C#N + water (O) = COCCC(O)([SiH3])C#N: -0.268